Calculated proton affinities (isolated molecules, 298.15 K, machine-learned potential, ±2 kJ/mol):

FC(F)(F)C1C=COC=C1

{"ion_formed": "FC(F)(F)C1C=C[OH+]C=C1", "atom": "O", "proton_affinity_kj_per_mol": 708}

FC(F)(F)OC1C=COC=C1

{"ion_formed": "FC(F)(F)OC1C=C[OH+]C=C1", "atom": "O", "proton_affinity_kj_per_mol": 694}

FC(F)(F)c1ccc(C2C=COC=C2)cc1

{"ion_formed": "FC(F)(F)c1ccc(C2C=C[OH+]C=C2)cc1", "atom": "O", "proton_affinity_kj_per_mol": 735}

FC(F)C1C=COC=C1

{"ion_formed": "FC(F)C1C=C[OH+]C=C1", "atom": "O", "proton_affinity_kj_per_mol": 726}

Fc1ccc(C2C=COC=C2)cc1

{"ion_formed": "Fc1ccc(C2C=C[OH+]C=C2)cc1", "atom": "O", "proton_affinity_kj_per_mol": 745}

N#Cc1ccc(C2C=COC=C2)cc1

{"ion_formed": "[NH+]#Cc1ccc(C2C=COC=C2)cc1", "atom": "N", "proton_affinity_kj_per_mol": 825}
{"ion_formed": "N#Cc1ccc(C2C=C[OH+]C=C2)cc1", "atom": "O", "proton_affinity_kj_per_mol": 727}

NCC1C=COC=C1

{"ion_formed": "[NH3+]CC1C=COC=C1", "atom": "N", "proton_affinity_kj_per_mol": 936}

O=C(O)C1C=COC=C1

{"ion_formed": "OC(=[OH+])C1C=COC=C1", "atom": "O", "proton_affinity_kj_per_mol": 823}
{"ion_formed": "O=C(O)C1C=C[OH+]C=C1", "atom": "O", "proton_affinity_kj_per_mol": 739}

O=CC1C=COC=C1

{"ion_formed": "[OH+]=CC1C=COC=C1", "atom": "O", "proton_affinity_kj_per_mol": 812}
{"ion_formed": "O=CC1C=C[OH+]C=C1", "atom": "O", "proton_affinity_kj_per_mol": 721}

O=[N+]([O-])C1C=COC=C1

{"ion_formed": "O=[N+]([O-])C1C=C[OH+]C=C1", "atom": "O", "proton_affinity_kj_per_mol": 681}

OCC1C=COC=C1

{"ion_formed": "[OH2+]CC1C=COC=C1", "atom": "O", "proton_affinity_kj_per_mol": 811}
{"ion_formed": "OCC1C=C[OH+]C=C1", "atom": "O", "proton_affinity_kj_per_mol": 797}